## Isomers, calculated (isolated molecules, 298.15 K)

### C10H9NO4S (±0.3 kcal/mol)

isomer: relative enthalpy (kcal/mol)
- O=C(/C=C(/O)S)Cc1ccc([N+](=O)[O-])cc1: 6.3
- O=C(/C=C(\O)S)Cc1ccc([N+](=O)[O-])cc1: 0.0

### C12H21NS (±0.2 kcal/mol)

- C1CC[C@@H]2NCSC[C@@]23CCC[C@H]3C1: 0.0
- C1CC[C@@H]2NCSC[C@@]23CCC[C@@H]3C1: 3.8
- C1CC[C@@H]2NCSC[C@]23CCC[C@@H]3C1: 1.7
- C1CC[C@@H]2NCSC[C@]23CCC[C@H]3C1: 6.1

### C16H19NO5 (±0.9 kcal/mol)

- C#CCOc1cc(C(=O)OC)c(C(C)(C)C=O)c([C@@H](N)O)c1: 73.2
- COC(=O)[C@@H]1O[C@@H]2CCC[C@]2(O)[C@@H]1NC(=O)c1ccccc1: 0.0

### C6H7ClO2 (±0.4 kcal/mol)

- C#CC[C@@H](Cl)CC(=O)O: 30.3
- O=C(O)C1=CCC[C@@H]1Cl: 0.0
- C#CC[C@@H](CCl)C(=O)O: 31.6
- C=C[C@@H]1C[C@@H](Cl)OC1=O: 12.8
- C=C(Cl)CO/C=C/C=O: 46.3

### C13H17NO (±0.2 kcal/mol)

- C=C[C@@H](O/C=C/c1ccccc1)N(C)C: 1.5
- C=C[C@@H](O/C=C\c1ccccc1)N(C)C: 0.0

### C11H13ClO (±0.2 kcal/mol)

- C=C[C@@H](Cl)C[C@@H](C=C)c1ccco1: 0.0
- C=C[C@@H](Cl)C[C@H](C=C)c1ccco1: 0.3

### C10H10ClF3O (±0.7 kcal/mol)

- OC[C@@H](CC(F)(F)F)c1ccc(Cl)cc1: 1.4
- OC[C@@H](Cl)Cc1ccc(C(F)(F)F)cc1: 0.0
- OC[C@@H](CCl)c1ccc(C(F)(F)F)cc1: 3.2
- FC(F)(F)O[C@@H](Cl)CCc1ccccc1: 0.4

### C11H6F3N (±0.7 kcal/mol)

- N#CC#CCc1ccc(C(F)(F)F)cc1: 12.3
- N#Cc1ccc(C2=C[C@@H]2C(F)(F)F)cc1: 20.9
- C#Cc1cccc2cc(C(F)(F)F)[nH]c12: 0.4
- C#Cc1cc2cccc(C(F)(F)F)c2[nH]1: 0.0